Computed conformers (gas phase, atoms numbered as in the SMILES, hydrogens last, machine-learned potential, ±0.4 kJ/mol)

**O=C(Nc1nc[nH]n1)c1ccc[nH]1**

conformer	shape	relative energy (kJ/mol)
1	O1-C2-N3-C4 -1°; C2-N3-C4-N5 -179°; O1-C2-C9-C10 180°	0.00
2	O1-C2-N3-C4 -179°; C2-N3-C4-N5 0°; O1-C2-C9-C10 0°; hydrogen bond N13-H···N5 1.83 Å	6.47
3	O1-C2-N3-C4 0°; C2-N3-C4-N5 0°; O1-C2-C9-C10 180°	6.62
4	O1-C2-N3-C4 177°; C2-N3-C4-N5 -176°; O1-C2-C9-C10 179°	9.84
5	O1-C2-N3-C4 -2°; C2-N3-C4-N5 -152°; O1-C2-C9-C10 22°	22.82

**O=C(Nc1nc[nH]n1)c1ccccc1**

conformer	shape	relative energy (kJ/mol)
1	O1-C2-N3-C4 0°; C2-N3-C4-N5 -168°; O1-C2-C9-C10 23°	0.00
2	O1-C2-N3-C4 -1°; C2-N3-C4-N5 46°; O1-C2-C9-C10 22°	4.67
3	O1-C2-N3-C4 -152°; C2-N3-C4-N5 -167°; O1-C2-C9-C10 -139°	5.28

**O=C(Nc1ncc(F)[nH]1)[C@H]1c2ccccc2C[C@H]1Cl**

conformer	shape	relative energy (kJ/mol)
1	O1-C2-N3-C4 3°; C2-N3-C4-N5 179°; O1-C2-C10-C11 162°; hydrogen bond N9-H···O1 2.04 Å	0.00
2	O1-C2-N3-C4 2°; C2-N3-C4-N5 180°; O1-C2-C10-C11 146°; hydrogen bond N9-H···O1 2.05 Å	3.87
3	O1-C2-N3-C4 -3°; C2-N3-C4-N5 -178°; O1-C2-C10-C11 -45°; hydrogen bond N9-H···O1 2.05 Å	3.90
4	O1-C2-N3-C4 -4°; C2-N3-C4-N5 -179°; O1-C2-C10-C11 -4°; hydrogen bond N9-H···O1 2.06 Å	10.44
5	O1-C2-N3-C4 0°; C2-N3-C4-N5 -179°; O1-C2-C10-C11 -136°; hydrogen bond N9-H···O1 2.06 Å	22.68

**O=C(Nc1ncc2c(n1)C[C@H]1CCC[C@H]1C2)c1nnsn1**

conformer	shape	relative energy (kJ/mol)
1	O1-C2-N3-C4 -168°; C2-N3-C4-N5 -169°; O1-C2-C17-N18 -117°	0.00
2	O1-C2-N3-C4 -3°; C2-N3-C4-N5 6°; O1-C2-C17-N18 -180°	1.59
3	O1-C2-N3-C4 169°; C2-N3-C4-N5 -10°; O1-C2-C17-N18 115°	2.00
4	O1-C2-N3-C4 0°; C2-N3-C4-N5 179°; O1-C2-C17-N18 -180°	4.11
5	O1-C2-N3-C4 -2°; C2-N3-C4-N5 -178°; O1-C2-C17-N18 179°	4.15

**O=C(Nc1ncc2c(n1)C[C@H]1CCC[C@@H]1C2)c1nnsn1**

conformer	shape	relative energy (kJ/mol)
1	O1-C2-N3-C4 -171°; C2-N3-C4-N5 -172°; O1-C2-C17-N18 -112°	0.00
2	O1-C2-N3-C4 0°; C2-N3-C4-N5 179°; O1-C2-C17-N18 179°	0.81
3	O1-C2-N3-C4 0°; C2-N3-C4-N5 -2°; O1-C2-C17-N18 -180°	1.96
4	O1-C2-N3-C4 -172°; C2-N3-C4-N5 7°; O1-C2-C17-N18 -108°	2.90
5	O1-C2-N3-C4 0°; C2-N3-C4-N5 180°; O1-C2-C17-N18 0°	4.27

**O=C(Nc1ncc2nnsc2n1)c1cccc(F)c1**

conformer	shape	relative energy (kJ/mol)
1	O1-C2-N3-C4 3°; C2-N3-C4-N5 -167°; O1-C2-C13-C14 -158°	0.00
2	O1-C2-N3-C4 147°; C2-N3-C4-N5 -178°; O1-C2-C13-C14 -35°	1.01
3	O1-C2-N3-C4 148°; C2-N3-C4-N5 -2°; O1-C2-C13-C14 -35°	3.40
4	O1-C2-N3-C4 -5°; C2-N3-C4-N5 -24°; O1-C2-C13-C14 -22°	3.69